## Calculated isomers (isolated molecules, 298.15 K)

### C14H19N3OS (±0.04 eV)

isomer	relative enthalpy (eV)
O=C(Nc1ccccn1)N[C@]12CCCC[C@H]1CCS2	0.000
CSCc1nc[nH]c1N[C@H](CCO)c1ccccc1	1.503
C(=N/[C@H]1CC[C@@]23NCC[C@@H]2CCS[C@H]13)/c1ncco1	2.400

### C8H13NO2 (±0.009 eV)

isomer	relative enthalpy (eV)
C=C[C@H](C=O)N/C=C/COC	0.000
C=C[C@H](C=O)N/C=C\COC	0.095

### C3H9N3O2 (±0.016 eV)

isomer	relative enthalpy (eV)
NCNC(=O)NCO	0.000
CONC(=O)NCN	1.889

### C8H9FN2O (±0.02 eV)

isomer	relative enthalpy (eV)
N[C@H](F)NC(=O)c1ccccc1	0.000
Cc1nc(F)c(CC=O)nc1C	0.851
N#C[C@](N)(CF)Cc1ccco1	1.749
NC/C(=N\O)c1ccc(F)cc1	2.360

### C10H12O3 (±0.01 eV)

isomer	relative enthalpy (eV)
C#C[C@H]1C[C@H](OC(C)=O)CCC1=O	0.000
C#C[C@H]1C[C@@H](OC(C)=O)CCC1=O	0.044

### C15H10BrN (±0.03 eV)

isomer	relative enthalpy (eV)
Brc1ccc2ccc(-c3ccccc3)cc2n1	0.000
Brc1ccc2ccc(-c3ccccc3)nc2c1	0.003

### C15H25NO2S2 (±0.013 eV)

isomer	relative enthalpy (eV)
O=S(=O)(N[C@H]1CC[C@H]2CCC[C@H]21)[C@]12CC[C@H]1CCCS2	0.000
O=S(=O)(N[C@H]1CC[C@H]2CCC[C@@H]21)[C@]12CC[C@H]1CCCS2	0.277
O=S(=O)(N[C@H]1CC[C@H]2CCC[C@H]21)[C@]12CC[C@@H]1CCCS2	0.410
O=S(=O)(N[C@H]1CC[C@H]2CCC[C@@H]21)[C@]12CC[C@@H]1CCCS2	0.770

### C4H4F5N (±0.009 eV)

isomer	relative enthalpy (eV)
FC(F)C/N=C/C(F)(F)F	0.000
FC(F)C/N=C\C(F)(F)F	0.134